**Computed vibrations (gas phase, harmonic)**

**CC(=O)[C@@]12CC[C@@H]([C@@H](CN)Oc3cc(Cl)ccc3N)[C@]1(N)SCS2, C16H22ClN3O2S2**

Vibrational wavenumbers, cm⁻¹: 17, 25, 30, 53, 66, 84, 90, 119, 122, 132, 139, 146, 159, 166, 201, 212, 226, 243, 254, 275, 278, 296, 313, 326, 334, 358, 374, 383, 387, 400, 423, 444, 453, 461, 483, 518, 543, 582, 587, 589, 632, 652, 669, 679, 700, 714, 735, 755, 758, 807, 814, 825, 842, 858, 862, 871, 883, 918, 935, 940, 956, 979, 989, 1009, 1021, 1032, 1051, 1078, 1084, 1099, 1108, 1109, 1117, 1135, 1160, 1167, 1182, 1217, 1229, 1242, 1252, 1254, 1283, 1290, 1297, 1306, 1308, 1320, 1340, 1365, 1367, 1375, 1394, 1398, 1413, 1433, 1453, 1456, 1470, 1486, 1490, 1509, 1525, 1542, 1632, 1638, 1641, 1663, 1666, 1747, 3004, 3009, 3048, 3061, 3070, 3073, 3085, 3087, 3106, 3128, 3130, 3141, 3164, 3180, 3218, 3223, 3506, 3506, 3547, 3594, 3596, 3658
Zero-point energy: 233.8 kcal/mol
Entropy at 298.15 K (vibrations below 60 cm^-1 counted as 60): 689.2 J/(mol K)
Rotational constants (GHz): 0.350, 0.112, 0.105

**CC(=O)[C@@]12CC[C@@H](C)C[C@H]1CC[C@@H](CCO)C2, C15H26O2**

Vibrational wavenumbers, cm⁻¹: 35, 62, 72, 102, 124, 137, 148, 171, 186, 227, 232, 238, 250, 266, 300, 318, 341, 370, 386, 392, 418, 433, 444, 469, 488, 522, 574, 585, 614, 654, 689, 770, 789, 822, 846, 883, 895, 909, 921, 938, 963, 970, 989, 996, 1004, 1015, 1024, 1035, 1066, 1082, 1094, 1107, 1113, 1121, 1142, 1148, 1158, 1171, 1176, 1191, 1207, 1232, 1240, 1255, 1287, 1295, 1311, 1326, 1333, 1351, 1353, 1356, 1366, 1378, 1381, 1386, 1391, 1392, 1398, 1402, 1408, 1414, 1420, 1423, 1470, 1484, 1485, 1489, 1491, 1495, 1499, 1501, 1504, 1507, 1510, 1519, 1751, 2954, 2990, 3001, 3007, 3014, 3018, 3024, 3025, 3027, 3028, 3039, 3044, 3047, 3062, 3062, 3071, 3075, 3085, 3086, 3100, 3101, 3105, 3106, 3126, 3162, 3841
Zero-point energy: 245.6 kcal/mol
Entropy at 298.15 K (vibrations below 60 cm^-1 counted as 60): 548.0 J/(mol K)
Rotational constants (GHz): 0.952, 0.287, 0.263